Computed effects of one substituent (gas phase, 298.15 K, from a machine-learned potential, ±0.5 kcal/mol):

Bond dissociation enthalpy:

| substituent | molecule | product | bond dissociation enthalpy (kcal/mol) |
| --- | --- | --- | --- |
| H | COC(=O)CCC=O | [CH2]C(=O)OC + [CH2]C=O | 80.4 |
| methyl | COC(=O)CCC(C)=O | [CH2]C(=O)OC + [CH2]C(C)=O | 82.2 |
| phenoxy | COC(=O)CCC(=O)Oc1ccccc1 | [CH2]C(=O)OC + [CH2]C(=O)Oc1ccccc1 | 84.1 |
| methylsulfonyl | COC(=O)CCC(=O)S(C)(=O)=O | [CH2]C(=O)OC + [CH2]C(=O)S(C)(=O)=O | 81.5 |
| oxiranyl | COC(=O)CCC(=O)C1CO1 | [CH2]C(=O)OC + [CH2]C(=O)C1CO1 | 82.4 |
| 4-nitrophenyl | COC(=O)CCC(=O)c1ccc([N+](=O)[O-])cc1 | [CH2]C(=O)OC + [CH2]C(=O)c1ccc([N+](=O)[O-])cc1 | 82.1 |
| isopropenyl | C=C(C)C(=O)CCC(=O)OC | [CH2]C(=O)C(=C)C + [CH2]C(=O)OC | 82.2 |
| hydroxy | COC(=O)CCC(=O)O | [CH2]C(=O)OC + [CH2]C(=O)O | 83.6 |
| trimethylsilyl | COC(=O)CCC(=O)[Si](C)(C)C | [CH2]C(=O)OC + [CH2]C(=O)[Si](C)(C)C | 80.6 |

Deprotonation enthalpy:

| substituent | molecule | product | deprotonation enthalpy (kcal/mol) |
| --- | --- | --- | --- |
| H | CC(=O)C(=O)CCCl | [CH2-]C(=O)C(=O)CCCl | 349.4 |
| dimethylphosphino | CP(C)CC(=O)C(=O)CCCl | CP(C)[CH-]C(=O)C(=O)CCCl | 339.3 |
| cyano | N#CCC(=O)C(=O)CCCl | N#C[CH-]C(=O)C(=O)CCCl | 322.4 |
| 4-methoxyphenyl | COc1ccc(CC(=O)C(=O)CCCl)cc1 | COc1ccc([CH-]C(=O)C(=O)CCCl)cc1 | 337.1 |
| carboxy | O=C(O)CC(=O)C(=O)CCCl | O=C(O)[CH-]C(=O)C(=O)CCCl | 331.0 |
| amino | NCC(=O)C(=O)CCCl | N[CH-]C(=O)C(=O)CCCl | 342.7 |
| acetyl | CC(=O)CC(=O)C(=O)CCCl | CC(=O)[CH-]C(=O)C(=O)CCCl | 327.9 |

Hydrolysis of the C(=O)-N bond with O:

| substituent | molecule | product | reaction enthalpy (kcal/mol) |
| --- | --- | --- | --- |
| fluoro | COC(=O)NCF | COC(=O)O + NCF | 4.3 |
| nitro | COC(=O)NC[N+](=O)[O-] | COC(=O)O + NC[N+](=O)[O-] | 6.7 |
| benzyl | COC(=O)NCCc1ccccc1 | COC(=O)O + NCCc1ccccc1 | 9.2 |
| methylsulfonyl | COC(=O)NCS(C)(=O)=O | COC(=O)O + CS(=O)(=O)CN | 7.5 |
| cyano | COC(=O)NCC#N | COC(=O)O + N#CCN | 5.5 |
| trifluoromethyl | COC(=O)NCC(F)(F)F | COC(=O)O + NCC(F)(F)F | 5.9 |
| amino | COC(=O)NCN | COC(=O)O + NCN | 9.0 |
| acetyl | COC(=O)NCC(C)=O | CC(=O)CN + COC(=O)O | 8.7 |
| isopropyl | COC(=O)NCC(C)C | CC(C)CN + COC(=O)O | 9.5 |
| cyclopropyl | COC(=O)NCC1CC1 | COC(=O)O + NCC1CC1 | 8.8 |
| mercapto | COC(=O)NCS | COC(=O)O + NCS | 7.8 |
| methoxycarbonyl | COC(=O)CNC(=O)OC | COC(=O)CN + COC(=O)O | 7.7 |